# Effects of one substituent, computed (isolated molecules, 298.15 K, ±2 kJ/mol)

## Bond dissociation enthalpy

{"substituent": "acetamido", "molecule": "CC(=O)Nc1cscc1F", "product": "CC(=O)Nc1[c]scc1F + [H]", "bond_dissociation_enthalpy_kj_per_mol": 497}
{"substituent": "formyl", "molecule": "O=Cc1cscc1F", "product": "O=Cc1[c]scc1F + [H]", "bond_dissociation_enthalpy_kj_per_mol": 501}
{"substituent": "fluoro", "molecule": "Fc1cscc1F", "product": "Fc1[c]scc1F + [H]", "bond_dissociation_enthalpy_kj_per_mol": 503}
{"substituent": "methylsulfonyl", "molecule": "CS(=O)(=O)c1cscc1F", "product": "CS(=O)(=O)c1[c]scc1F + [H]", "bond_dissociation_enthalpy_kj_per_mol": 504}
{"substituent": "dimethylamino", "molecule": "CN(C)c1cscc1F", "product": "CN(C)c1[c]scc1F + [H]", "bond_dissociation_enthalpy_kj_per_mol": 493}
{"substituent": "amino", "molecule": "Nc1cscc1F", "product": "Nc1[c]scc1F + [H]", "bond_dissociation_enthalpy_kj_per_mol": 496}
{"substituent": "cyano", "molecule": "N#Cc1cscc1F", "product": "N#Cc1[c]scc1F + [H]", "bond_dissociation_enthalpy_kj_per_mol": 501}
{"substituent": "nitro", "molecule": "O=[N+]([O-])c1cscc1F", "product": "O=[N+]([O-])c1[c]scc1F + [H]", "bond_dissociation_enthalpy_kj_per_mol": 505}

{"substituent": "methoxymethyl", "molecule": "COCC(O)(C#N)C[Si](C)(C)C", "product": "COCC([O])(C#N)C[Si](C)(C)C + [H]", "bond_dissociation_enthalpy_kj_per_mol": 455}
{"substituent": "allyl", "molecule": "C=CCC(O)(C#N)C[Si](C)(C)C", "product": "C=CCC([O])(C#N)C[Si](C)(C)C + [H]", "bond_dissociation_enthalpy_kj_per_mol": 453}
{"substituent": "fluoromethyl", "molecule": "C[Si](C)(C)CC(O)(C#N)CF", "product": "C[Si](C)(C)CC([O])(C#N)CF + [H]", "bond_dissociation_enthalpy_kj_per_mol": 457}
{"substituent": "4-nitrophenyl", "molecule": "C[Si](C)(C)CC(O)(C#N)c1ccc([N+](=O)[O-])cc1", "product": "C[Si](C)(C)CC([O])(C#N)c1ccc([N+](=O)[O-])cc1 + [H]", "bond_dissociation_enthalpy_kj_per_mol": 447}
{"substituent": "H", "molecule": "C[Si](C)(C)CC(O)C#N", "product": "C[Si](C)(C)CC([O])C#N + [H]", "bond_dissociation_enthalpy_kj_per_mol": 447}
{"substituent": "acetoxy", "molecule": "CC(=O)OC(O)(C#N)C[Si](C)(C)C", "product": "CC(=O)OC([O])(C#N)C[Si](C)(C)C + [H]", "bond_dissociation_enthalpy_kj_per_mol": 464}
{"substituent": "ethyl", "molecule": "CCC(O)(C#N)C[Si](C)(C)C", "product": "CCC([O])(C#N)C[Si](C)(C)C + [H]", "bond_dissociation_enthalpy_kj_per_mol": 448}

## Proton affinity

{"substituent": "carboxymethyl", "molecule": "C#CCCSSCCC(=O)O", "product": "C#CCCS[SH+]CCC(=O)O", "proton_affinity_kj_per_mol": 838}
{"substituent": "difluoromethyl", "molecule": "C#CCCSSCC(F)F", "product": "C#CCCS[SH+]CC(F)F", "proton_affinity_kj_per_mol": 779}
{"substituent": "4-methoxyphenyl", "molecule": "C#CCCSSCc1ccc(OC)cc1", "product": "C#CCCS[SH+]Cc1ccc(OC)cc1", "proton_affinity_kj_per_mol": 843}
{"substituent": "trifluoromethoxy", "molecule": "C#CCCSSCOC(F)(F)F", "product": "C#CCCS[SH+]COC(F)(F)F", "proton_affinity_kj_per_mol": 786}
{"substituent": "chloromethyl", "molecule": "C#CCCSSCCCl", "product": "C#CCCS[SH+]CCCl", "proton_affinity_kj_per_mol": 804}
{"substituent": "H", "molecule": "C#CCCSSC", "product": "C#CCCS[SH+]C", "proton_affinity_kj_per_mol": 820}